Conformers, computed (isolated molecules, atoms numbered as in the SMILES, hydrogens last, ±0.4 kJ/mol)

CC(C)[C@H]1CC[C@H](CN)[C@H]2NCC[C@@]12C:

conformer,shape,relative energy (kJ/mol)
1,C1-C2-C4-C5 -44°; C6-C7-C8-N9 166°; C7-C8-N9-H31 171°; C2 on C4 equatorial; C8 on C7 equatorial; N11 on C10 equatorial; C13 on C14 axial; C15 on C14 equatorial; hydrogen bond N11-H···N9 2.16 Å,0.00
2,C1-C2-C4-C5 -42°; C6-C7-C8-N9 161°; C7-C8-N9-H31 44°; C2 on C4 equatorial; C8 on C7 equatorial; N11 on C10 equatorial; C13 on C14 axial; C15 on C14 equatorial; hydrogen bond N9-H···N11 2.24 Å,0.18
3,C1-C2-C4-C5 -45°; C6-C7-C8-N9 65°; C7-C8-N9-H31 -56°; C2 on C4 equatorial; C8 on C7 equatorial; N11 on C10 equatorial; C13 on C14 axial; C15 on C14 equatorial,1.06
4,C1-C2-C4-C5 82°; C6-C7-C8-N9 179°; C7-C8-N9-H31 78°; C2 on C4 equatorial; C8 on C7 equatorial; N11 on C10 equatorial; C13 on C14 axial; C15 on C14 equatorial; hydrogen bond N11-H···N9 2.19 Å,1.79
5,C1-C2-C4-C5 -44°; C6-C7-C8-N9 65°; C7-C8-N9-H31 171°; C2 on C4 equatorial; C8 on C7 equatorial; N11 on C10 equatorial; C13 on C14 axial; C15 on C14 equatorial,4.66

CC(C)[C@H]1CC[C@H](CN)[C@@H]2NCC[C@@]21C:

conformer,shape,relative energy (kJ/mol)
1,C1-C2-C4-C5 -35°; C6-C7-C8-N9 -175°; C7-C8-N9-H31 -63°; C2 on C4 equatorial; C8 on C7 equatorial; N11 on C10 axial; C13 on C14 equatorial; C15 on C14 axial,0.00
2,C1-C2-C4-C5 -35°; C6-C7-C8-N9 66°; C7-C8-N9-H31 56°; C2 on C4 equatorial; C8 on C7 equatorial; N11 on C10 axial; C13 on C14 equatorial; C15 on C14 axial,4.23
3,C1-C2-C4-C5 -35°; C6-C7-C8-N9 64°; C7-C8-N9-H31 -72°; C2 on C4 equatorial; C8 on C7 equatorial; N11 on C10 axial; C13 on C14 equatorial; C15 on C14 axial,4.94
4,C1-C2-C4-C5 -35°; C6-C7-C8-N9 -48°; C7-C8-N9-H31 80°; C2 on C4 equatorial; C8 on C7 equatorial; N11 on C10 axial; C13 on C14 equatorial; C15 on C14 axial; hydrogen bond N9-H···N11 2.29 Å,7.75
5,C1-C2-C4-C5 -178°; C6-C7-C8-N9 -174°; C7-C8-N9-H31 -168°; C2 on C4 equatorial; C8 on C7 equatorial; N11 on C10 axial; C13 on C14 equatorial; C15 on C14 axial,9.47

CC(=O)OCSCS:

conformer,shape,relative energy (kJ/mol)
1,C1-C2-O4-C5 179°; C2-O4-C5-S6 -88°; O4-C5-S6-C7 90°; C5-S6-C7-S8 55°; S6-C7-S8-H16 -91°,0.00
2,C1-C2-O4-C5 -180°; C2-O4-C5-S6 -174°; O4-C5-S6-C7 -67°; C5-S6-C7-S8 -62°; S6-C7-S8-H16 -60°,6.64
3,C1-C2-O4-C5 177°; C2-O4-C5-S6 -100°; O4-C5-S6-C7 71°; C5-S6-C7-S8 -90°; S6-C7-S8-H16 174°,8.41
4,C1-C2-O4-C5 179°; C2-O4-C5-S6 174°; O4-C5-S6-C7 68°; C5-S6-C7-S8 69°; S6-C7-S8-H16 -158°,12.24
5,C1-C2-O4-C5 -180°; C2-O4-C5-S6 -175°; O4-C5-S6-C7 -73°; C5-S6-C7-S8 88°; S6-C7-S8-H16 -56°,13.24

C=C[C@H](CN)OC/C=C/C#N:

conformer,shape,relative energy (kJ/mol)
1,C1-C2-C3-C4 -119°; C2-C3-C4-N5 179°; C3-C4-N5-H18 -65°; C2-C3-O6-C7 -72°; C3-O6-C7-C8 176°,0.00
2,C1-C2-C3-C4 -111°; C2-C3-C4-N5 65°; C3-C4-N5-H18 174°; C2-C3-O6-C7 -71°; C3-O6-C7-C8 176°,1.96
3,C1-C2-C3-C4 -123°; C2-C3-C4-N5 -59°; C3-C4-N5-H18 -65°; C2-C3-O6-C7 -68°; C3-O6-C7-C8 -180°,2.10
4,C1-C2-C3-C4 -121°; C2-C3-C4-N5 177°; C3-C4-N5-H18 -179°; C2-C3-O6-C7 -76°; C3-O6-C7-C8 174°,4.49
5,C1-C2-C3-C4 105°; C2-C3-C4-N5 173°; C3-C4-N5-H18 -177°; C2-C3-O6-C7 -82°; C3-O6-C7-C8 173°,5.94

C=C[C@H](CN)OC/C=C\C#N:

conformer,shape,relative energy (kJ/mol)
1,C1-C2-C3-C4 -125°; C2-C3-C4-N5 178°; C3-C4-N5-H18 65°; C2-C3-O6-C7 -77°; C3-O6-C7-C8 -78°,0.00
2,C1-C2-C3-C4 -125°; C2-C3-C4-N5 -60°; C3-C4-N5-H18 -70°; C2-C3-O6-C7 -68°; C3-O6-C7-C8 178°,3.80
3,C1-C2-C3-C4 -122°; C2-C3-C4-N5 177°; C3-C4-N5-H18 -179°; C2-C3-O6-C7 -68°; C3-O6-C7-C8 99°,6.15
4,C1-C2-C3-C4 111°; C2-C3-C4-N5 174°; C3-C4-N5-H18 68°; C2-C3-O6-C7 -86°; C3-O6-C7-C8 -85°,6.15
5,C1-C2-C3-C4 120°; C2-C3-C4-N5 -63°; C3-C4-N5-H18 62°; C2-C3-O6-C7 -155°; C3-O6-C7-C8 -178°,11.20

Cc1cccnc1C1CC1:

conformer,shape,relative energy (kJ/mol)
1,N6-C7-C8-C9 35°,0.00
2,N6-C7-C8-C9 -141°,24.77